Conformers, calculated (gas phase, atoms numbered as in the SMILES, hydrogens last, from a machine-learned potential, ±0.4 kJ/mol):

N#Cn1cnnc1B(O)OC(=C\c1onnc1Cl)/C(O)=C\C(F)F

| conformer | shape | energy above the lowest (kJ/mol) |
| --- | --- | --- |
| 1 | N6-C7-B8-O9 -174°; C7-B8-O9-H26 -177°; C7-B8-O10-C11 11°; B8-O10-C11-C12 81°; C11-C12-C13-O14 -7° | 0.00 |
| 2 | N6-C7-B8-O9 165°; C7-B8-O9-H26 -179°; C7-B8-O10-C11 178°; B8-O10-C11-C12 72°; C11-C12-C13-O14 1° | 2.15 |
| 3 | N6-C7-B8-O9 -152°; C7-B8-O9-H26 179°; C7-B8-O10-C11 23°; B8-O10-C11-C12 59°; C11-C12-C13-O14 -3° | 3.90 |
| 4 | N6-C7-B8-O9 24°; C7-B8-O9-H26 -2°; C7-B8-O10-C11 43°; B8-O10-C11-C12 -160°; C11-C12-C13-O14 5° | 10.36 |
| 5 | N6-C7-B8-O9 -179°; C7-B8-O9-H26 177°; C7-B8-O10-C11 174°; B8-O10-C11-C12 -75°; C11-C12-C13-O14 5° | 15.95 |

CC(=O)N[C@@H]1CC[C@@H](OC(C)=O)C1

| conformer | shape | energy above the lowest (kJ/mol) |
| --- | --- | --- |
| 1 | C1-C2-N4-C5 176°; C2-N4-C5-C6 58°; C7-C8-O9-C10 -167°; C8-O9-C10-C11 -179° | 0.00 |
| 2 | C1-C2-N4-C5 180°; C2-N4-C5-C6 -83°; C7-C8-O9-C10 -166°; C8-O9-C10-C11 -180° | 1.74 |
| 3 | C1-C2-N4-C5 -178°; C2-N4-C5-C6 -157°; C7-C8-O9-C10 -165°; C8-O9-C10-C11 -177° | 1.75 |
| 4 | C1-C2-N4-C5 177°; C2-N4-C5-C6 -83°; C7-C8-O9-C10 -77°; C8-O9-C10-C11 179° | 2.10 |
| 5 | C1-C2-N4-C5 179°; C2-N4-C5-C6 -79°; C7-C8-O9-C10 -75°; C8-O9-C10-C11 -179° | 2.32 |

C#CCC(=O)N(C)CCl

| conformer | shape | energy above the lowest (kJ/mol) |
| --- | --- | --- |
| 1 | C2-C3-C4-O5 -114°; C3-C4-N6-C7 173°; C4-N6-C8-Cl9 83° | 0.00 |
| 2 | C2-C3-C4-O5 112°; C3-C4-N6-C7 -13°; C4-N6-C8-Cl9 93° | 3.96 |
| 3 | C2-C3-C4-O5 112°; C3-C4-N6-C7 12°; C4-N6-C8-Cl9 -93° | 4.83 |
| 4 | C2-C3-C4-O5 113°; C3-C4-N6-C7 180°; C4-N6-C8-Cl9 100° | 6.83 |
| 5 | C2-C3-C4-O5 1°; C3-C4-N6-C7 -171°; C4-N6-C8-Cl9 -80° | 8.80 |

17
C#CCC(=O)N(C)CCl conformer 1, 0.00 kJ/mol
C 1.748 0.376 2.601
C 0.851 0.812 1.926
C -0.231 1.330 1.093
C -0.038 1.047 -0.395
O 0.147 1.955 -1.177
N -0.075 -0.269 -0.796
C -0.060 -0.552 -2.223
C -0.526 -1.304 0.053
Cl -2.341 -1.465 0.069
H 2.542 0.006 3.201
H -0.279 2.413 1.177
H -1.189 0.923 1.426
H 0.513 -1.460 -2.400
H -1.074 -0.687 -2.600
H 0.404 0.283 -2.734
H -0.231 -1.149 1.081
H -0.161 -2.261 -0.303

17
C#CCC(=O)N(C)CCl conformer 2, 3.96 kJ/mol
C -2.141 2.326 0.102
C -1.866 1.238 -0.335
C -1.524 -0.086 -0.848
C -0.659 -0.892 0.115
O -1.097 -1.885 0.657
N 0.614 -0.426 0.346
C 1.250 0.596 -0.470
C 1.467 -1.237 1.137
Cl 2.475 -2.355 0.129
H -2.395 3.282 0.488
H -2.427 -0.673 -0.995
H -1.021 0.010 -1.812
H 1.662 0.175 -1.388
H 2.066 1.030 0.103
H 0.547 1.387 -0.704
H 0.875 -1.865 1.789
H 2.175 -0.625 1.685

17
C#CCC(=O)N(C)CCl conformer 3, 4.83 kJ/mol
C 2.935 0.299 0.524
C 2.005 0.814 -0.043
C 0.855 1.425 -0.703
C -0.459 1.093 -0.005
O -1.084 1.957 0.575
N -0.914 -0.202 -0.101
C -0.122 -1.311 -0.605
C -2.058 -0.544 0.667
Cl -1.614 -1.245 2.275
H 3.762 -0.138 1.025
H 0.937 2.508 -0.672
H 0.818 1.117 -1.749
H -0.799 -2.049 -1.031
H 0.459 -1.777 0.190
H 0.555 -0.978 -1.384
H -2.635 -1.313 0.165
H -2.642 0.343 0.869

17
C#CCC(=O)N(C)CCl conformer 4, 6.83 kJ/mol
C -2.987 -0.444 -0.474
C -2.071 -0.742 0.247
C -0.938 -1.079 1.103
C 0.128 0.014 1.163
O 0.323 0.621 2.196
N 0.897 0.227 0.044
C 1.906 1.273 0.098
C 0.595 -0.292 -1.238
Cl -0.182 0.932 -2.327
H -3.795 -0.173 -1.108
H -1.271 -1.207 2.130
H -0.491 -2.020 0.777
H 1.503 2.220 -0.259
H 2.743 0.984 -0.534
H 2.234 1.387 1.124
H -0.097 -1.121 -1.187
H 1.505 -0.579 -1.755

C[C@@](CCO)(Oc1ccncc1O)S(C)(=O)=O

| conformer | shape | energy above the lowest (kJ/mol) |
| --- | --- | --- |
| 1 | C1-C2-C3-C4 91°; C2-C3-C4-O5 -58°; C3-C4-O5-H25 -166°; C1-C2-O6-C7 28°; C2-O6-C7-C8 90°; hydrogen bond O13-H···O5 1.82 Å | 0.00 |
| 2 | C1-C2-C3-C4 -174°; C2-C3-C4-O5 85°; C3-C4-O5-H25 -84°; C1-C2-O6-C7 -111°; C2-O6-C7-C8 74°; hydrogen bond O5-H···O16 2.08 Å; hydrogen bond O13-H···O16 1.99 Å | 3.60 |
| 3 | C1-C2-C3-C4 -77°; C2-C3-C4-O5 53°; C3-C4-O5-H25 -86°; C1-C2-O6-C7 10°; C2-O6-C7-C8 79°; hydrogen bond O5-H···O17 2.04 Å | 7.11 |
| 4 | C1-C2-C3-C4 -60°; C2-C3-C4-O5 173°; C3-C4-O5-H25 178°; C1-C2-O6-C7 -166°; C2-O6-C7-C8 78°; hydrogen bond O13-H···O17 1.89 Å | 9.25 |
| 5 | C1-C2-C3-C4 -37°; C2-C3-C4-O5 74°; C3-C4-O5-H25 75°; C1-C2-O6-C7 39°; C2-O6-C7-C8 -77°; hydrogen bond O13-H···O16 1.89 Å | 9.70 |

N#CC(=O)/C=C/[C@@H](O)CO

| conformer | shape | energy above the lowest (kJ/mol) |
| --- | --- | --- |
| 1 | C2-C3-C5-C6 0°; C5-C6-C7-O8 -2°; C6-C7-O8-H14 169°; C6-C7-C9-O10 180°; C7-C9-O10-H17 169°; hydrogen bond O8-H···O10 2.24 Å | 0.00 |
| 2 | C2-C3-C5-C6 1°; C5-C6-C7-O8 -3°; C6-C7-O8-H14 89°; C6-C7-C9-O10 -72°; C7-C9-O10-H17 75°; hydrogen bond O8-H···O10 2.20 Å | 2.47 |
| 3 | C2-C3-C5-C6 0°; C5-C6-C7-O8 -7°; C6-C7-O8-H14 -79°; C6-C7-C9-O10 175°; C7-C9-O10-H17 55° | 3.07 |
| 4 | C2-C3-C5-C6 0°; C5-C6-C7-O8 3°; C6-C7-O8-H14 81°; C6-C7-C9-O10 -68°; C7-C9-O10-H17 -170°; hydrogen bond O8-H···O10 2.22 Å | 3.35 |
| 5 | C2-C3-C5-C6 0°; C5-C6-C7-O8 130°; C6-C7-O8-H14 -71°; C6-C7-C9-O10 -180°; C7-C9-O10-H17 54° | 6.64 |

17
N#CC(=O)/C=C/[C@@H](O)CO conformer 1, 0.00 kJ/mol
N 2.658 2.000 2.298
C 2.525 0.891 1.994
C 2.341 -0.528 1.598
O 3.021 -1.379 2.121
C 1.321 -0.787 0.580
C 0.600 0.196 0.031
C -0.453 -0.026 -1.000
O -0.531 -1.395 -1.314
C -1.796 0.484 -0.507
O -2.711 0.231 -1.563
H 1.186 -1.820 0.295
H 0.764 1.225 0.331
H -0.187 0.556 -1.893
H -1.328 -1.505 -1.842
H -2.075 -0.063 0.397
H -1.733 1.551 -0.282
H -3.604 0.368 -1.244

17
N#CC(=O)/C=C/[C@@H](O)CO conformer 2, 2.47 kJ/mol
N -3.615 1.155 -0.780
C -2.985 0.970 0.173
C -2.163 0.718 1.382
O -2.696 0.690 2.466
C -0.730 0.508 1.156
C -0.179 0.566 -0.060
C 1.280 0.346 -0.333
O 2.027 0.146 0.841
C 1.475 -0.835 -1.283
O 1.208 -2.055 -0.611
H -0.135 0.322 2.039
H -0.801 0.780 -0.925
H 1.670 1.243 -0.821
H 2.004 -0.801 1.019
H 2.521 -0.879 -1.576
H 0.861 -0.721 -2.178
H 0.259 -2.154 -0.511

17
N#CC(=O)/C=C/[C@@H](O)CO conformer 3, 3.07 kJ/mol
N -1.230 1.957 3.320
C -1.733 1.434 2.419
C -2.365 0.760 1.259
O -3.562 0.835 1.109
C -1.462 0.039 0.358
C -0.141 -0.017 0.556
C 0.813 -0.720 -0.356
O 0.166 -1.463 -1.375
C 1.697 0.285 -1.081
O 2.667 -0.366 -1.863
H -1.934 -0.443 -0.487
H 0.299 0.487 1.411
H 1.464 -1.371 0.237
H -0.155 -2.289 -1.007
H 2.227 0.904 -0.359
H 1.055 0.929 -1.689
H 2.194 -0.961 -2.451

17
N#CC(=O)/C=C/[C@@H](O)CO conformer 4, 3.35 kJ/mol
N 1.171 3.254 -1.830
C 0.283 2.972 -1.144
C -0.847 2.598 -0.258
O -1.772 3.366 -0.126
C -0.748 1.296 0.401
C 0.296 0.481 0.219
C 0.440 -0.861 0.874
O -0.674 -1.210 1.658
C 0.718 -1.939 -0.161
O -0.471 -2.057 -0.929
H -1.569 1.033 1.052
H 1.109 0.785 -0.433
H 1.300 -0.815 1.548
H -1.340 -1.545 1.048
H 0.944 -2.873 0.356
H 1.569 -1.655 -0.785
H -0.408 -2.830 -1.490

N#CC(=O)/C=C\[C@@H](O)CO

| conformer | shape | energy above the lowest (kJ/mol) |
| --- | --- | --- |
| 1 | C2-C3-C5-C6 -167°; C5-C6-C7-O8 157°; C6-C7-O8-H14 162°; C6-C7-C9-O10 -173°; C7-C9-O10-H17 -80°; hydrogen bond O8-H···O10 2.24 Å | 0.00 |
| 2 | C2-C3-C5-C6 165°; C5-C6-C7-O8 71°; C6-C7-O8-H14 -76°; C6-C7-C9-O10 179°; C7-C9-O10-H17 49°; hydrogen bond O8-H···O4 2.03 Å | 1.56 |
| 3 | C2-C3-C5-C6 -167°; C5-C6-C7-O8 156°; C6-C7-O8-H14 167°; C6-C7-C9-O10 -174°; C7-C9-O10-H17 170°; hydrogen bond O8-H···O10 2.20 Å | 2.74 |
| 4 | C2-C3-C5-C6 -166°; C5-C6-C7-O8 151°; C6-C7-O8-H14 82°; C6-C7-C9-O10 -65°; C7-C9-O10-H17 -169°; hydrogen bond O8-H···O10 2.20 Å | 4.13 |
| 5 | C2-C3-C5-C6 5°; C5-C6-C7-O8 157°; C6-C7-O8-H14 166°; C6-C7-C9-O10 -176°; C7-C9-O10-H17 -79°; hydrogen bond O8-H···O10 2.29 Å | 4.39 |

17
N#CC(=O)/C=C\[C@@H](O)CO conformer 1, 0.00 kJ/mol
N 3.370 3.223 0.420
C 2.482 2.497 0.261
C 1.356 1.555 0.078
O 0.379 1.913 -0.545
C 1.560 0.238 0.688
C 0.788 -0.828 0.424
C -0.408 -0.878 -0.466
O -0.569 -2.223 -0.872
C -1.659 -0.412 0.278
O -2.801 -0.624 -0.537
H 2.412 0.140 1.346
H 1.032 -1.772 0.895
H -0.262 -0.225 -1.331
H -1.472 -2.297 -1.199
H -1.558 0.632 0.572
H -1.799 -1.028 1.164
H -2.851 0.090 -1.176

17
N#CC(=O)/C=C\[C@@H](O)CO conformer 2, 1.56 kJ/mol
N -0.932 4.597 -0.940
C -0.612 3.487 -0.876
C -0.203 2.072 -0.767
O -0.073 1.417 -1.781
C 0.010 1.597 0.604
C 0.097 0.298 0.929
C -0.007 -0.866 -0.023
O 1.129 -0.959 -0.868
C -0.063 -2.174 0.738
O -0.185 -3.266 -0.139
H 0.068 2.360 1.369
H 0.249 0.060 1.977
H -0.913 -0.764 -0.628
H 1.031 -0.268 -1.532
H -0.930 -2.186 1.396
H 0.841 -2.255 1.353
H 0.493 -3.149 -0.811

17
N#CC(=O)/C=C\[C@@H](O)CO conformer 3, 2.74 kJ/mol
N -1.757 1.915 3.958
C -1.434 1.414 2.966
C -0.999 0.775 1.703
O -1.805 0.160 1.041
C 0.418 0.974 1.379
C 0.949 0.702 0.177
C 0.261 0.131 -1.018
O 1.019 0.527 -2.145
C 0.204 -1.387 -0.937
O -0.343 -1.808 -2.179
H 1.032 1.407 2.156
H 2.000 0.916 0.020
H -0.765 0.501 -1.088
H 0.696 -0.001 -2.882
H 1.215 -1.779 -0.803
H -0.427 -1.687 -0.100
H -0.264 -2.760 -2.249

17
N#CC(=O)/C=C\[C@@H](O)CO conformer 4, 4.13 kJ/mol
N 2.224 -2.603 -3.256
C 1.744 -2.056 -2.355
C 1.121 -1.346 -1.216
O 1.245 -1.799 -0.098
C 0.397 -0.125 -1.579
C -0.004 0.787 -0.679
C 0.207 0.751 0.810
O 0.273 2.070 1.314
C -0.901 -0.021 1.504
O -2.094 0.726 1.278
H 0.225 0.036 -2.634
H -0.517 1.668 -1.044
H 1.155 0.270 1.040
H -0.636 2.370 1.419
H -0.974 -1.028 1.094
H -0.672 -0.074 2.570
H -2.792 0.374 1.830